Reaction enthalpies from bond strengths, calculated (gas phase, 298.15 K, bond dissociation enthalpies in kJ/mol, from a machine-learned potential, ±3 kJ/mol)

O=Cc1nccc(Cc2ccccc2)n1 + ClCl (chlorine) → ClCc1ccccc1 (chloromethylbenzene) + O=Cc1nccc(Cl)n1; broken C-C in O=Cc1nccc(Cc2ccccc2)n1 369.6, Cl-Cl in ClCl (chlorine) 242.0; formed C-Cl in ClCc1ccccc1 (chloromethylbenzene) 299.6, C-Cl in O=Cc1nccc(Cl)n1 384.1; ΔH 611.6 - 683.7 = -72.1 kJ/mol